Calculated enthalpies of isomers of C17H20N4O2 (isolated molecules, 298.15 K, ±0.3 kcal/mol)

isomer: relative enthalpy (kcal/mol)
CC(=O)N[C@H]1[C@H]2CO[C@@H](C#N)CC[C@@H]2[C@H]1/N=N/c1ccccc1: 0.0
CC(=O)N[C@H]1[C@H]2CO[C@H](C#N)CC[C@@H]2[C@H]1/N=N/c1ccccc1: 0.7